Distorted molecules: calculated positions (Å), displacements from the relaxed shape (Å), forces (eV/Å, ±0.009) and work on the way back, half of force times distance (eV); atoms in the order of the SMILES, hydrogens last

FCc1nccc(C2CCC2)n1

23
positions, displacements, forces, work
F 1.924 2.922 -1.746 -0.028 -0.014 0.015 1.101 -0.362 1.088 0.005
C 2.252 2.622 -0.350 0.165 0.008 0.068 -9.096 -8.109 -6.780 1.013
C 0.778 2.138 0.139 -0.003 0.067 0.057 0.247 -3.199 -0.981 0.135
N -0.128 3.081 0.644 -0.055 0.127 0.039 2.151 -2.494 -0.042 0.218
C -1.251 2.528 1.090 -0.003 0.070 0.094 0.379 -1.006 -2.629 0.159
C -1.574 1.121 0.763 -0.010 0.005 -0.110 -2.456 6.384 3.877 0.185
C -0.693 0.266 0.456 -0.093 -0.007 0.131 6.956 -2.451 -5.689 0.688
C -0.872 -1.167 0.151 -0.049 0.024 -0.002 3.186 0.340 1.144 0.075
C -0.536 -1.759 -1.178 0.027 0.051 0.066 -1.153 -1.325 -3.032 0.149
C -0.031 -3.100 -0.557 -0.065 -0.054 -0.017 10.635 10.597 -2.339 0.612
C 0.311 -2.087 0.666 0.065 0.079 -0.043 -9.398 -6.567 2.915 0.628
N 0.547 0.699 -0.101 -0.035 -0.063 -0.032 -0.175 4.882 2.773 0.195
H 2.814 1.808 -0.310 -0.053 -0.054 0.024 3.106 -2.692 0.313 0.006
H 2.302 3.423 0.021 -0.047 -0.099 -0.098 2.440 11.109 5.626 0.883
H -1.880 3.333 1.420 0.071 0.170 0.000 -1.039 -0.616 0.541 0.089
H -2.414 0.703 1.152 0.107 -0.030 -0.044 -2.946 -0.551 0.901 0.169
H -1.815 -1.452 0.457 0.000 0.008 -0.059 -1.852 -1.131 0.882 0.031
H -1.385 -1.936 -1.847 0.038 0.011 0.049 -0.185 0.337 -0.002 0.002
H 0.201 -1.249 -1.809 -0.005 -0.012 -0.050 0.104 0.027 0.751 0.019
H 0.826 -3.558 -1.050 -0.084 -0.049 -0.062 -0.238 -0.085 0.133 -0.008
H -0.688 -3.643 -0.335 0.036 0.165 0.031 -9.543 -8.074 3.124 0.789
H 0.112 -2.664 1.729 0.049 -0.063 0.040 0.500 1.659 -2.249 0.085
H 1.188 -1.766 0.678 -0.035 -0.080 -0.014 7.274 3.327 -0.326 0.258

Sum of the work: 6.386 eV. Energy above the relaxed shape: 6.141 eV

N[C@@H](CC(F)(F)F)[C@H]1CO1

18
positions, displacements, forces, work
N -1.098 -0.281 1.060 0.000 0.000 0.000 0.043 -0.074 0.026 0.000
C -0.198 0.451 0.182 0.000 0.000 0.000 -0.086 0.169 0.007 0.000
C 1.128 -0.288 0.031 0.000 0.000 0.000 0.205 1.089 -0.002 0.000
C 2.059 -0.114 1.198 0.000 0.000 0.000 0.953 1.267 0.990 0.000
F 3.191 -0.801 1.022 0.000 0.000 0.000 -0.655 1.352 0.292 0.000
F 1.520 -0.534 2.354 0.000 0.000 0.000 0.693 1.144 -0.806 0.000
F 2.500 1.555 1.429 0.103 0.385 0.053 -1.288 -4.803 -0.666 1.009
C -0.829 0.576 -1.185 0.000 0.000 0.000 0.021 -0.004 -0.009 0.000
C -1.741 -0.432 -1.718 0.000 0.000 0.000 -0.012 0.002 -0.043 0.000
O -2.231 0.820 -1.208 0.000 0.000 0.000 0.021 -0.014 0.021 0.000
H -0.742 -0.293 2.005 0.000 0.000 0.000 -0.042 0.035 -0.005 0.000
H -1.996 0.185 1.071 0.000 0.000 0.000 0.009 0.001 -0.005 0.000
H 0.011 1.471 0.530 0.000 0.000 0.000 0.048 -0.070 -0.008 0.000
H 0.939 -1.353 -0.093 0.000 0.000 0.000 0.125 -0.066 0.184 0.000
H 1.671 0.075 -0.843 0.000 0.000 0.000 -0.023 -0.007 0.004 0.000
H -0.265 1.182 -1.887 0.000 0.000 0.000 0.002 -0.001 0.003 0.000
H -1.983 -1.288 -1.105 0.000 0.000 0.000 -0.010 -0.013 0.003 0.000
H -1.834 -0.545 -2.790 0.000 0.000 0.000 -0.005 -0.006 0.015 0.000

Sum of the work: 1.009 eV. Energy above the relaxed shape: 1.486 eV

COP(=O)(OC)[C@@H]1CCC[C@@H]1C(N)=O

30
positions, displacements, forces, work
C -2.605 1.255 2.623 0.104 0.033 0.154 -3.760 -1.884 -6.063 0.693
O -2.191 0.844 1.192 0.022 -0.038 0.025 -2.168 0.245 0.968 0.016
P -0.743 0.604 0.882 -0.087 -0.104 -0.100 6.172 5.879 1.947 0.672
O 0.233 1.818 1.177 0.056 -0.035 -0.197 -3.162 -2.840 -0.533 -0.014
O -0.261 -0.561 1.778 0.125 0.037 -0.061 -4.944 -0.709 -1.610 0.273
C 0.900 -0.822 2.308 0.001 0.063 -0.097 5.573 -0.527 3.764 0.196
C -0.646 0.232 -0.779 -0.074 -0.047 -0.019 -0.335 2.807 -2.728 0.028
C -0.828 -1.153 -1.176 0.040 0.029 -0.052 -2.311 -2.675 2.220 0.143
C -0.266 -1.297 -2.522 0.083 0.032 0.045 0.048 -2.385 -4.211 0.131
C 0.606 -0.079 -2.931 0.054 0.024 -0.099 -1.963 0.595 4.867 0.287
C 0.720 0.644 -1.371 -0.048 0.068 0.103 1.880 -4.649 -3.191 0.368
C 2.050 -0.129 -0.847 0.089 -0.101 -0.097 -5.480 16.439 5.353 1.334
N 2.642 0.813 0.148 0.020 -0.013 0.071 -4.881 1.320 -2.814 0.157
O 2.205 -1.195 -0.986 -0.105 -0.009 -0.066 3.708 -13.354 -2.011 0.068
H -2.079 2.093 2.781 0.155 -0.042 -0.041 1.476 2.813 1.409 -0.026
H -3.686 1.273 2.295 0.090 -0.102 -0.064 0.974 1.041 1.519 0.058
H -2.478 0.356 3.055 0.042 -0.051 -0.109 0.897 -2.290 2.743 0.072
H 1.588 -1.392 1.578 0.070 0.006 -0.092 -0.782 1.093 1.200 0.079
H 0.733 -1.515 3.241 0.010 0.019 -0.015 0.379 1.217 -1.675 -0.026
H 1.387 0.210 2.726 0.008 0.174 -0.004 -0.719 -2.594 -1.167 0.226
H -1.442 0.872 -1.348 -0.123 -0.052 -0.116 1.286 -0.760 1.141 0.126
H -1.924 -1.475 -1.069 0.003 -0.061 -0.047 1.261 0.593 -0.577 0.003
H -0.400 -1.803 -0.396 -0.083 0.039 0.062 0.522 0.065 -0.593 0.039
H -1.140 -1.306 -3.264 0.033 0.052 0.015 1.142 -0.373 0.849 -0.016
H 0.302 -2.332 -2.647 0.089 -0.080 0.026 -1.121 2.282 0.153 0.139
H 0.140 0.684 -3.484 0.094 0.081 0.007 -1.016 0.455 -1.015 0.033
H 1.514 -0.308 -3.354 0.017 0.070 -0.061 2.133 -0.582 -0.647 -0.017
H 1.064 1.589 -1.536 0.143 -0.061 0.027 -0.225 2.923 0.223 0.102
H 3.471 0.549 0.474 0.145 0.142 -0.187 3.951 -0.982 2.008 -0.029
H 2.078 1.702 0.557 -0.025 0.102 0.093 1.463 -3.167 -1.530 0.251

Sum of the work: 5.365 eV. Energy above the relaxed shape: 5.679 eV

O=C(CC(F)F)/N=C\[N+](=O)[O-]

15
positions, displacements, forces, work
O 0.304 -0.884 -2.243 0.058 -0.078 -0.050 -0.842 6.043 5.589 0.400
C 0.106 0.123 -1.275 0.077 0.148 0.033 -1.863 -6.687 -6.206 0.669
C -1.402 0.373 -0.791 -0.051 0.055 0.006 4.547 -0.605 -0.345 0.134
C -1.518 -0.036 0.589 0.081 -0.023 -0.068 -3.638 3.618 4.162 0.330
F -2.966 0.409 0.936 -0.091 0.080 -0.026 2.734 -1.637 -0.892 0.178
F -0.859 0.798 1.525 -0.072 0.063 0.069 0.003 -1.532 -1.729 0.108
N 1.144 0.900 -0.849 0.083 0.080 -0.026 -1.064 -0.805 0.417 0.082
C 1.786 0.499 0.145 -0.103 -0.046 0.084 4.672 6.005 -0.664 0.407
N 1.834 -0.693 0.848 -0.061 0.055 0.029 -1.803 1.566 -2.093 -0.068
O 2.777 -0.906 1.415 -0.093 0.022 -0.112 10.194 0.254 5.497 0.779
O 1.048 -1.507 0.767 0.096 -0.002 0.100 -8.823 -5.217 -1.952 0.516
H -1.579 1.383 -0.960 -0.057 -0.005 -0.040 -0.710 1.763 0.107 -0.014
H -2.034 -0.255 -1.318 0.029 -0.021 0.085 -0.967 -1.069 -1.468 0.065
H -1.417 -1.062 0.882 0.033 -0.004 -0.030 0.067 -0.293 -0.008 -0.002
H 2.761 1.134 0.443 0.059 -0.047 0.059 -2.506 -1.405 -0.413 0.053

Sum of the work: 3.638 eV. Energy above the relaxed shape: 3.864 eV

ClC[C@@H]1CC[C@H](c2ccco2)C1

25
positions, displacements, forces, work
Cl 1.439 -4.314 0.860 0.096 0.032 0.083 -0.584 0.280 -1.371 0.080
C 0.644 -3.175 -0.409 -0.041 -0.081 -0.087 2.876 2.438 3.581 0.313
C 1.218 -1.648 0.083 0.115 0.058 -0.013 -2.976 -2.899 -1.318 0.247
C 0.476 -1.352 1.414 -0.067 -0.113 -0.022 10.590 5.387 0.114 0.660
C 0.828 0.354 1.473 0.055 0.082 0.060 -8.968 -5.234 -2.309 0.530
C 0.622 0.659 0.073 -0.048 -0.031 0.157 1.445 3.599 -7.338 0.666
C -0.501 1.639 -0.345 -0.037 0.035 0.021 5.903 3.269 -1.060 0.063
C -0.555 3.027 -0.942 0.004 0.186 -0.025 1.387 -7.333 3.396 0.722
C -1.837 3.224 -0.945 0.113 0.038 -0.034 -8.904 3.666 -1.721 0.404
C -2.617 2.176 -0.491 -0.024 0.043 -0.135 0.667 -0.926 1.503 0.129
O -1.630 1.249 -0.058 0.076 0.092 -0.043 -6.275 -1.523 0.822 0.326
C 0.579 -0.655 -1.006 0.008 -0.014 -0.140 2.855 0.256 4.631 0.315
H 1.012 -3.280 -1.376 -0.033 0.063 -0.059 0.608 -1.082 -1.485 0.000
H -0.402 -3.320 -0.295 -0.004 -0.121 0.001 -0.739 0.176 0.032 0.009
H 2.333 -1.667 0.139 0.137 -0.007 0.012 -0.990 0.063 -0.120 0.069
H -0.416 -1.607 1.307 0.114 -0.152 -0.154 -7.891 -1.707 -0.314 0.296
H 1.019 -1.680 2.277 0.016 0.052 -0.013 -0.280 -0.958 0.340 0.029
H 0.129 0.871 2.064 0.068 0.058 0.032 -0.785 0.544 0.979 -0.005
H 1.707 0.523 1.719 -0.065 0.020 -0.065 7.951 0.995 2.606 0.333
H 1.524 1.235 -0.394 -0.051 0.014 -0.016 -1.033 -0.842 1.116 -0.012
H 0.180 3.512 -1.362 -0.083 0.081 -0.078 3.672 2.475 -1.779 -0.017
H -2.484 4.122 -1.367 -0.079 0.029 -0.098 1.918 -1.645 0.859 0.142
H -3.665 1.943 -0.119 -0.041 0.016 0.019 1.782 0.641 -0.853 0.040
H 1.222 -0.703 -1.919 0.115 -0.099 -0.106 -1.053 0.784 0.628 0.133
H -0.442 -0.907 -1.038 0.036 -0.054 0.045 -1.176 -0.423 -0.935 0.031

Sum of the work: 5.505 eV. Energy above the relaxed shape: 5.562 eV